# Conformers, calculated (gas phase, atoms numbered as in the SMILES, hydrogens last, machine-learned potential, ±0.1 kcal/mol)

## C/C(=C\c1ccc(C#N)cc1)C(F)(F)F

conformer	shape	energy above the lowest (kcal/mol)
1	C2-C3-C4-C5 -140°; C1-C2-C12-F13 63°	0.00
2	C2-C3-C4-C5 90°; C1-C2-C12-F13 180°	1.41

## CP(C)[C@@H](N)Cc1ccco1

conformer	shape	energy above the lowest (kcal/mol)
1	C1-P2-C4-N5 69°; P2-C4-N5-H19 179°; P2-C4-C6-C7 179°; C4-C6-C7-C8 103°	0.00
2	C1-P2-C4-N5 -39°; P2-C4-N5-H19 78°; P2-C4-C6-C7 -58°; C4-C6-C7-C8 109°	0.12
3	C1-P2-C4-N5 176°; P2-C4-N5-H19 -58°; P2-C4-C6-C7 174°; C4-C6-C7-C8 105°	0.53
4	C1-P2-C4-N5 75°; P2-C4-N5-H19 58°; P2-C4-C6-C7 -57°; C4-C6-C7-C8 -85°	0.69
5	C1-P2-C4-N5 -53°; P2-C4-N5-H19 -73°; P2-C4-C6-C7 165°; C4-C6-C7-C8 -103°	0.92

## O=C(Nc1ccc2[nH]cnc2c1)[C@@]12CCCCC[C@H]1CCO2

conformer	shape	energy above the lowest (kcal/mol)
1	O1-C2-N3-C4 2°; C2-N3-C4-C5 0°; O1-C2-C13-C14 -71°; hydrogen bond N3-H···O22 1.97 Å	0.00
2	O1-C2-N3-C4 1°; C2-N3-C4-C5 -178°; O1-C2-C13-C14 -69°; hydrogen bond N3-H···O22 1.98 Å	0.31
3	O1-C2-N3-C4 -1°; C2-N3-C4-C5 -1°; O1-C2-C13-C14 -60°; hydrogen bond N3-H···O22 1.98 Å	1.31
4	O1-C2-N3-C4 0°; C2-N3-C4-C5 178°; O1-C2-C13-C14 -61°; hydrogen bond N3-H···O22 1.98 Å	1.62

## COC(=O)[C@@H]1CC(=O)N(C(C)(C)C)C1

conformer	shape	energy above the lowest (kcal/mol)
1	C1-O2-C3-O4 -1°; O2-C3-C5-C6 -88°; C7-N9-C10-C11 61°	0.00
2	C1-O2-C3-O4 -1°; O2-C3-C5-C6 -56°; C7-N9-C10-C11 -179°	0.05
3	C1-O2-C3-O4 0°; O2-C3-C5-C6 -60°; C7-N9-C10-C11 -59°	0.06
4	C1-O2-C3-O4 0°; O2-C3-C5-C6 179°; C7-N9-C10-C11 62°	0.56
5	C1-O2-C3-O4 0°; O2-C3-C5-C6 49°; C7-N9-C10-C11 -61°	0.91

## N#CC[C@@](N)(C#N)C(F)F

conformer	shape	energy above the lowest (kcal/mol)
1	C2-C3-C4-N5 -54°; C3-C4-N5-H13 66°; C3-C4-C8-F9 64°	0.00
2	C2-C3-C4-N5 60°; C3-C4-N5-H13 180°; C3-C4-C8-F9 -59°	0.14
3	C2-C3-C4-N5 177°; C3-C4-N5-H13 173°; C3-C4-C8-F9 176°	0.35
4	C2-C3-C4-N5 -60°; C3-C4-N5-H13 62°; C3-C4-C8-F9 173°	0.72
5	C2-C3-C4-N5 51°; C3-C4-N5-H13 -64°; C3-C4-C8-F9 180°	1.30

## COc1ccc([C@@H](C=O)CC(C)C)cc1

conformer	shape	energy above the lowest (kcal/mol)
1	C1-O2-C3-C4 0°; C5-C6-C7-C8 118°; C6-C7-C8-O9 121°; C6-C7-C10-C11 58°; C7-C10-C11-C12 -176°	0.00
2	C1-O2-C3-C4 180°; C5-C6-C7-C8 124°; C6-C7-C8-O9 112°; C6-C7-C10-C11 170°; C7-C10-C11-C12 171°	0.64
3	C1-O2-C3-C4 0°; C5-C6-C7-C8 91°; C6-C7-C8-O9 -117°; C6-C7-C10-C11 173°; C7-C10-C11-C12 173°	1.31
4	C1-O2-C3-C4 179°; C5-C6-C7-C8 120°; C6-C7-C8-O9 106°; C6-C7-C10-C11 150°; C7-C10-C11-C12 58°	1.47